Calculated conformers (gas phase, atoms numbered as in the SMILES, hydrogens last, from a machine-learned potential, ±0.004 eV)

C#C/C=C/C=C/C=C\NC(C)=O

conformer: shape, energy above the lowest (eV)
1: C3-C4-C5-C6 180°; C5-C6-C7-C8 -180°; C7-C8-N9-C10 -180°; C8-N9-C10-C11 179°, 0.000
2: C3-C4-C5-C6 -180°; C5-C6-C7-C8 -180°; C7-C8-N9-C10 180°; C8-N9-C10-C11 0°, 0.055
3: C3-C4-C5-C6 178°; C5-C6-C7-C8 -35°; C7-C8-N9-C10 -178°; C8-N9-C10-C11 173°, 0.087
4: C3-C4-C5-C6 -27°; C5-C6-C7-C8 177°; C7-C8-N9-C10 179°; C8-N9-C10-C11 177°, 0.144
5: C3-C4-C5-C6 -178°; C5-C6-C7-C8 34°; C7-C8-N9-C10 179°; C8-N9-C10-C11 6°, 0.155

C#C/C=C/C=C\C=C/NC(C)=O

1: C3-C4-C5-C6 180°; C5-C6-C7-C8 -179°; C7-C8-N9-C10 -180°; C8-N9-C10-C11 178°, 0.000
2: C3-C4-C5-C6 172°; C5-C6-C7-C8 -49°; C7-C8-N9-C10 179°; C8-N9-C10-C11 178°, 0.022
3: C3-C4-C5-C6 -180°; C5-C6-C7-C8 -180°; C7-C8-N9-C10 -180°; C8-N9-C10-C11 0°, 0.052
4: C3-C4-C5-C6 175°; C5-C6-C7-C8 -52°; C7-C8-N9-C10 -177°; C8-N9-C10-C11 -3°, 0.127

C#C/C=C/C=C\C=C\NC(C)=O

1: C3-C4-C5-C6 -180°; C5-C6-C7-C8 -180°; C7-C8-N9-C10 -180°; C8-N9-C10-C11 178°, 0.000
2: C3-C4-C5-C6 180°; C5-C6-C7-C8 180°; C7-C8-N9-C10 -180°; C8-N9-C10-C11 0°, 0.059
3: C3-C4-C5-C6 180°; C5-C6-C7-C8 -180°; C7-C8-N9-C10 1°; C8-N9-C10-C11 178°, 0.077
4: C3-C4-C5-C6 -38°; C5-C6-C7-C8 177°; C7-C8-N9-C10 -179°; C8-N9-C10-C11 178°, 0.145
5: C3-C4-C5-C6 -174°; C5-C6-C7-C8 39°; C7-C8-N9-C10 -177°; C8-N9-C10-C11 -178°, 0.158

CCc1c2ccncc2c(C#CCl)c2nonc12

1: C1-C2-C3-C4 84°, 0.000
2: C1-C2-C3-C4 -180°, 0.126